Distorted molecules: calculated positions (Å) and forces (eV/Å, ±0.009); atoms in the order of the SMILES, hydrogens last

CO/C(CB(O)O)=N/COC(F)(F)F

Energy above the relaxed shape: 0.50 eV

23
positions, forces
C -0.05 2.61 1.63 -0.11 0.00 0.20
O -0.31 1.25 1.96 0.81 -0.16 -1.20
C 0.28 0.36 1.06 -5.93 -3.14 8.38
C -0.18 -1.05 1.53 0.57 0.69 -0.90
B -1.42 -1.61 0.71 0.16 0.07 0.12
O -1.93 -1.03 -0.41 -0.03 0.03 -0.11
O -1.99 -2.76 1.16 -0.03 -0.03 -0.01
N 0.92 0.71 0.14 4.36 2.04 -6.16
C 1.50 -0.29 -0.71 0.23 0.12 -0.43
O 1.76 0.28 -2.00 0.06 -0.04 0.04
C 0.78 0.17 -2.89 -0.06 0.01 -0.09
F -0.39 0.67 -2.44 0.02 0.00 0.03
F 0.52 -1.10 -3.23 0.00 0.00 0.02
F 1.11 0.83 -3.98 0.01 -0.01 0.03
H -0.55 3.19 2.39 0.02 0.06 -0.03
H 1.02 2.80 1.64 0.01 0.06 0.01
H -0.44 2.85 0.64 -0.02 0.06 -0.02
H 0.66 -1.75 1.40 -0.03 -0.12 0.04
H -0.43 -1.06 2.59 0.10 0.27 -0.06
H -1.48 -0.23 -0.70 -0.05 -0.03 0.02
H -2.71 -3.04 0.61 -0.01 0.00 0.01
H 0.88 -1.18 -0.84 -0.03 0.07 0.05
H 2.48 -0.58 -0.35 -0.04 0.04 0.04

O[C@@H](Br)CCc1ccncc1

Energy above the relaxed shape: 9.15 eV

21
positions, forces
O 2.46 -0.47 2.01 3.07 3.30 3.11
C 1.30 -0.83 1.59 -1.48 0.85 -5.25
Br 0.79 -2.49 2.19 -1.12 -2.30 1.08
C 0.39 0.32 1.92 -0.68 3.12 -3.21
C -1.10 0.19 1.13 6.95 16.24 5.57
C -0.86 0.23 -0.12 2.50 -2.20 -19.16
C -1.06 -0.90 -1.15 -0.32 -1.43 8.60
C -0.82 -0.78 -2.45 -4.67 -13.08 0.82
N -0.60 0.19 -3.07 2.41 6.96 -8.29
C -0.39 1.21 -2.35 1.52 7.50 -9.41
C -0.40 1.31 -1.12 -2.03 3.20 14.92
H 3.25 -0.94 1.89 1.06 -1.72 -0.76
H 1.37 -0.97 0.41 -0.75 0.24 2.04
H 0.21 0.50 2.93 -0.27 -0.34 1.94
H 1.00 1.40 1.59 -1.88 -3.28 0.48
H -1.71 1.19 1.34 1.15 -2.05 0.41
H -1.48 -0.51 1.42 -7.72 -13.44 5.88
H -1.33 -1.98 -0.73 0.40 2.46 -0.87
H -1.23 -1.73 -3.10 1.44 1.81 1.54
H -0.25 2.37 -3.03 -0.22 -3.55 2.14
H -0.44 2.38 -0.57 0.65 -2.29 -1.59